Computed bonds broken and formed (gas phase, 298.15 K, bond dissociation enthalpies in kJ/mol, ±2 kJ/mol):

CCC(N)C(=O)OCF + F → CCC(N)F + O=COCF: ΔH 35 kJ/mol
  broken: C-C in CCC(N)C(=O)OCF 365, F-H in F 570
  formed: C-F in CCC(N)F 487, C-H in O=COCF 413